Calculated reaction enthalpies from bond strengths (isolated molecules, 298.15 K, bond dissociation enthalpies in kJ/mol, from a machine-learned potential, ±2 kJ/mol)

CC1CCC([N+](=O)[O-])(S(C)(=O)=O)C1 + Cl -> CC1CCC([N+](=O)[O-])(S(=O)(=O)CCl)C1 + [H][H]: ΔH 97 kJ/mol
  broken: C-H in CC1CCC([N+](=O)[O-])(S(C)(=O)=O)C1 437, Cl-H in Cl 431
  formed: C-Cl in CC1CCC([N+](=O)[O-])(S(=O)(=O)CCl)C1 336, H-H in [H][H] 435